**Reaction energies, computed (isolated molecules, 298.15 K, ±0.03 eV)**

reaction                                                                             type                                                            heat of reaction (eV)  ΔG (eV)
CCc1ccc(C)[nH]1 + FC(F)F = CCc1ccc(C(F)(F)F)[nH]1 + C                                reverse of the exchange of groups with methane                  -0.230                 -0.144
CCc1[nH]c(C(F)(F)F)cc1[N+](=O)[O-] + O = CCc1ccc(C(F)(F)F)[nH]1 + O[N+](=O)[O-]      reverse of the nitration of the aromatic ring with nitric acid  1.295                  1.209
CC(Cl)c1ccc(C(F)(F)F)[nH]1 + Cl = CCc1ccc(C(F)(F)F)[nH]1 + ClCl                      reverse of the chlorination of a saturated carbon               1.299                  1.258
CCc1cc(Cl)c(C(F)(F)F)[nH]1 + Cl = CCc1ccc(C(F)(F)F)[nH]1 + ClCl                      reverse of the chlorination of the aromatic ring                1.110                  1.081
CCc1[nH]c(CN)cc1Cl + Cl = CCc1ccc(CN)[nH]1 + ClCl                                    reverse of the chlorination of the aromatic ring                1.246                  1.225
CCc1[nH]c(CN)cc1[N+](=O)[O-] + O = CCc1ccc(CN)[nH]1 + O[N+](=O)[O-]                  reverse of the nitration of the aromatic ring with nitric acid  1.462                  1.383
CCc1cc(Cl)c(CN)[nH]1 + Cl = CCc1ccc(CN)[nH]1 + ClCl                                  reverse of the chlorination of the aromatic ring                1.237                  1.219
CCc1cc([N+](=O)[O-])c(CN)[nH]1 + O = CCc1ccc(CN)[nH]1 + O[N+](=O)[O-]                reverse of the nitration of the aromatic ring with nitric acid  1.467                  1.397
CC + Cc1ccc(Cc2ccccc2)[nH]1 = CCc1ccc(Cc2ccccc2)[nH]1 + C                            reverse of the exchange of groups with methane                  -0.106                 -0.058
CCc1cc([N+](=O)[O-])c(Cc2ccccc2)[nH]1 + O = CCc1ccc(Cc2ccccc2)[nH]1 + O[N+](=O)[O-]  reverse of the nitration of the aromatic ring with nitric acid  1.466                  1.388
CCc1ccc(Cc2ccc(Cl)cc2)[nH]1 + Cl = CCc1ccc(Cc2ccccc2)[nH]1 + ClCl                    reverse of the chlorination of the aromatic ring                1.274                  1.246
CC(Cl)c1ccc(Cc2ccccc2)[nH]1 + Cl = CCc1ccc(Cc2ccccc2)[nH]1 + ClCl                    reverse of the chlorination of a saturated carbon               1.356                  1.309